# Enthalpies of isomers of C8H10F3NO2 (calculated, gas phase, 298.15 K, machine-learned potential, ±0.2 kcal/mol)

isomer                                relative enthalpy (kcal/mol)
NC(=O)[C@@H]1C[C@H](C(F)(F)F)CCC1=O   0.8
NC(=O)[C@@H]1C[C@@H](C(F)(F)F)CCC1=O  0.0